# Calculated heats of reaction (isolated molecules, 298.15 K, machine-learned potential, ±0.03 eV)

reaction: type; ΔH (eV)
- CSC(=O)CF + methane (C) -> fluoromethane (CF) + CSC(C)=O: exchange of groups with methane; 0.070
- CSC(=O)CF + hydrogen peroxide (OO) -> CS(=O)C(=O)CF + water (O): oxidation of the sulfur atom with hydrogen peroxide; -1.679
- CSC(=O)CF + chlorine (ClCl) -> O=C(CF)SCCl + hydrogen chloride (Cl): chlorination of a saturated carbon; -1.069
- CSC(=O)CF + methane (C) -> CCF + CSC=O: exchange of groups with methane; 0.223
- CSC(=O)CF + chlorine (ClCl) -> CSC(=O)C(F)Cl + hydrogen chloride (Cl): chlorination of a saturated carbon; -1.171
- CSC(=O)CN(C)C + hydrogen peroxide (OO) -> CN(C)CC(=O)S(C)=O + water (O): oxidation of the sulfur atom with hydrogen peroxide; -1.716
- CSC(=O)CN(C)C + chlorine (ClCl) -> CN(C)CC(=O)SCCl + hydrogen chloride (Cl): chlorination of a saturated carbon; -0.951
- CSC(=O)CN(C)C + methane (C) -> trimethylamine (CN(C)C) + CSC(C)=O: exchange of groups with methane; 0.137
- CSC(=O)CN(C)C + chlorine (ClCl) -> CSC(=O)CN(C)CCl + hydrogen chloride (Cl): chlorination of a saturated carbon; -1.397
- CSC(=O)CN(C)C + methane (C) -> CCN(C)C + CSC=O: exchange of groups with methane; 0.420
- CSC(=O)CNC(C)=O + chlorine (ClCl) -> CSC(=O)CNC(=O)CCl + hydrogen chloride (Cl): chlorination of a saturated carbon; -1.147
- CSC(=O)CNC(C)=O + water (O) -> acetic acid (CC(=O)O) + CSC(=O)CN: hydrolysis of the C(=O)-N bond; 0.226
- CSC(=O)CNC(C)=O + methane (C) -> CCNC(C)=O + CSC=O: exchange of groups with methane; 0.394
- CSC(=O)CNC(C)=O + methane (C) -> N-methylacetamide (CNC(C)=O) + CSC(C)=O: exchange of groups with methane; 0.162
- CSC(=O)CNC(C)=O + hydrogen peroxide (OO) -> CC(=O)NCC(=O)S(C)=O + water (O): oxidation of the sulfur atom with hydrogen peroxide; -1.791
- CSC(=O)CNC(C)=O + chlorine (ClCl) -> CC(=O)NCC(=O)SCCl + hydrogen chloride (Cl): chlorination of a saturated carbon; -1.062
- CSC(=O)CP(C)C + chlorine (ClCl) -> CP(C)CC(=O)SCCl + hydrogen chloride (Cl): chlorination of a saturated carbon; -1.057
- CSC(=O)CP(C)C + chlorine (ClCl) -> CSC(=O)CP(C)CCl + hydrogen chloride (Cl): chlorination of a saturated carbon; -1.151
- CSC(=O)CP(C)C + methane (C) -> CCP(C)C + CSC=O: exchange of groups with methane; 0.510
- CSC(=O)CP(C)C + hydrogen peroxide (OO) -> CP(C)CC(=O)S(C)=O + water (O): oxidation of the sulfur atom with hydrogen peroxide; -1.789
- CSC(=O)CP(C)C + methane (C) -> CP(C)C + CSC(C)=O: exchange of groups with methane; 0.138
- CSC(=O)CS(C)(=O)=O + methane (C) -> dimethyl sulfone (CS(C)(=O)=O) + CSC(C)=O: exchange of groups with methane; -0.006
- CSC(=O)CS(C)(=O)=O + hydrogen peroxide (OO) -> CS(=O)C(=O)CS(C)(=O)=O + water (O): oxidation of the sulfur atom with hydrogen peroxide; -1.796
- CSC(=O)CS(C)(=O)=O + chlorine (ClCl) -> CS(=O)(=O)CC(=O)SCCl + hydrogen chloride (Cl): chlorination of a saturated carbon; -1.053
- CSC(=O)CS(C)(=O)=O + chlorine (ClCl) -> CSC(=O)CS(=O)(=O)CCl + hydrogen chloride (Cl): chlorination of a saturated carbon; -1.000
- CSC(=O)CS(C)(=O)=O + methane (C) -> CCS(C)(=O)=O + CSC=O: exchange of groups with methane; 0.278
- CSC(=O)Cc1ccc(C(F)(F)F)cc1 + hydrogen peroxide (OO) -> CS(=O)C(=O)Cc1ccc(C(F)(F)F)cc1 + water (O): oxidation of the sulfur atom with hydrogen peroxide; -1.817
- CSC(=O)Cc1ccc(C(F)(F)F)cc1 + methane (C) -> CSC(=O)Cc1ccc(C)cc1 + fluoroform (FC(F)F): exchange of groups with methane; 0.234
- CSC(=O)Cc1ccc(C(F)(F)F)cc1 + chlorine (ClCl) -> CSC(=O)Cc1ccc(C(F)(F)F)c(Cl)c1 + hydrogen chloride (Cl): chlorination of the aromatic ring; -1.131
- CSC(=O)Cc1ccc(C(F)(F)F)cc1 + methane (C) -> CCc1ccc(C(F)(F)F)cc1 + CSC=O: exchange of groups with methane; 0.386
- CSC(=O)Cc1ccc(C(F)(F)F)cc1 + chlorine (ClCl) -> CSC(=O)Cc1ccc(C(F)(F)F)cc1Cl + hydrogen chloride (Cl): chlorination of the aromatic ring; -1.240
- CSC(=O)Cc1ccc(C(F)(F)F)cc1 + chlorine (ClCl) -> O=C(Cc1ccc(C(F)(F)F)cc1)SCCl + hydrogen chloride (Cl): chlorination of a saturated carbon; -1.073
- CSC(=O)Cc1ccc(C(F)(F)F)cc1 + chlorine (ClCl) -> CSC(=O)C(Cl)c1ccc(C(F)(F)F)cc1 + hydrogen chloride (Cl): chlorination of a saturated carbon; -1.086
- CSC(=O)Cc1ccc(C(F)(F)F)cc1 + nitric acid (O[N+](=O)[O-]) -> CSC(=O)Cc1ccc(C(F)(F)F)c([N+](=O)[O-])c1 + water (O): nitration of the aromatic ring with nitric acid; -0.953
- CSC(=O)Cc1ccc([N+](=O)[O-])cc1 + chlorine (ClCl) -> CSC(=O)C(Cl)c1ccc([N+](=O)[O-])cc1 + hydrogen chloride (Cl): chlorination of a saturated carbon; -1.095
- CSC(=O)Cc1ccc([N+](=O)[O-])cc1 + chlorine (ClCl) -> O=C(Cc1ccc([N+](=O)[O-])cc1)SCCl + hydrogen chloride (Cl): chlorination of a saturated carbon; -1.063
- CSC(=O)Cc1ccc([N+](=O)[O-])cc1 + nitric acid (O[N+](=O)[O-]) -> CSC(=O)Cc1ccc([N+](=O)[O-])c([N+](=O)[O-])c1 + water (O): nitration of the aromatic ring with nitric acid; -0.823
- CSC(=O)Cc1ccc([N+](=O)[O-])cc1 + methane (C) -> CCc1ccc([N+](=O)[O-])cc1 + CSC=O: exchange of groups with methane; 0.378
- CSC(=O)Cc1ccc([N+](=O)[O-])cc1 + hydrogen peroxide (OO) -> CS(=O)C(=O)Cc1ccc([N+](=O)[O-])cc1 + water (O): oxidation of the sulfur atom with hydrogen peroxide; -1.806
- CSC(=O)Cc1ccc([N+](=O)[O-])cc1 + chlorine (ClCl) -> CSC(=O)Cc1ccc([N+](=O)[O-])c(Cl)c1 + hydrogen chloride (Cl): chlorination of the aromatic ring; -0.958
- CSC(=O)Cc1ccc([N+](=O)[O-])cc1 + nitric acid (O[N+](=O)[O-]) -> CSC(=O)Cc1ccc([N+](=O)[O-])cc1[N+](=O)[O-] + water (O): nitration of the aromatic ring with nitric acid; -1.117
- CSC(=O)Cc1ccc([N+](=O)[O-])cc1 + 3 hydrogen ([H][H]) -> CSC(=O)Cc1ccc(N)cc1 + 2 water (O): reduction of the nitro group with hydrogen; -4.747
- CSC(=O)Cc1ccccc1 + chlorine (ClCl) -> CSC(=O)Cc1ccc(Cl)cc1 + hydrogen chloride (Cl): chlorination of the aromatic ring; -1.272
- CSC(=O)Cc1ccccc1 + nitric acid (O[N+](=O)[O-]) -> CSC(=O)Cc1ccccc1[N+](=O)[O-] + water (O): nitration of the aromatic ring with nitric acid; -1.235
- CSC(=O)Cc1ccccc1 + chlorine (ClCl) -> CSC(=O)Cc1cccc(Cl)c1 + hydrogen chloride (Cl): chlorination of the aromatic ring; -1.275
- CSC(=O)Cc1ccccc1 + methane (C) -> CSC(C)=O + toluene (Cc1ccccc1): exchange of groups with methane; 0.088
- CSC(=O)Cc1ccccc1 + chlorine (ClCl) -> CSC(=O)C(Cl)c1ccccc1 + hydrogen chloride (Cl): chlorination of a saturated carbon; -1.108
- CSC(=O)Cc1ccccc1 + chlorine (ClCl) -> O=C(Cc1ccccc1)SCCl + hydrogen chloride (Cl): chlorination of a saturated carbon; -1.088
- CSC(=O)Cc1ccccc1 + hydrogen peroxide (OO) -> CS(=O)C(=O)Cc1ccccc1 + water (O): oxidation of the sulfur atom with hydrogen peroxide; -1.832
- CSC(=O)Cc1ccccc1 + nitric acid (O[N+](=O)[O-]) -> CSC(=O)Cc1cccc([N+](=O)[O-])c1 + water (O): nitration of the aromatic ring with nitric acid; -1.322